Relaxed molecules: calculated positions (Å); atoms in the order of the SMILES, hydrogens last

atom x y z
C1 1.662 -2.518 -0.221
C2 1.193 -1.488 -0.930
C3 1.279 -0.056 -0.520
Si4 -0.365 0.612 0.119
C5 -0.857 -0.343 1.645
C6 -0.161 2.421 0.543
C7 -1.672 0.418 -1.203
H8 2.186 -2.360 0.713
H9 1.536 -3.536 -0.558
H10 0.675 -1.696 -1.861
H11 1.593 0.566 -1.363
H12 2.026 0.068 0.269
H13 -0.118 -0.224 2.439
H14 -0.944 -1.408 1.430
H15 -1.818 0.004 2.030
H16 0.588 2.560 1.324
H17 0.149 3.002 -0.327
H18 -1.101 2.839 0.906
H19 -2.628 0.820 -0.863
H20 -1.395 0.951 -2.114
H21 -1.826 -0.630 -1.461

Bonds of each atom but hydrogen, with their lengths:
C1: C2 1.335, H8 1.083, H9 1.080
C2: C1 1.335, C3 1.492, H10 1.086
C3: C2 1.492, Si4 1.886, H11 1.094, H12 1.094
Si4: C3 1.886, C5 1.866, C6 1.869, C7 1.869
C5: Si4 1.866, H13 1.091, H14 1.090, H15 1.092
C6: Si4 1.869, H16 1.091, H17 1.091, H18 1.091
C7: Si4 1.869, H19 1.091, H20 1.091, H21 1.090

Double bond: C1=C2

SMILES: C=CC[Si](C)(C)C

atom x y z
N1 1.453 -1.957 1.523
C2 1.072 -1.914 0.104
C3 1.521 -0.626 -0.531
C4 0.713 0.423 -0.752
C5 -0.694 0.561 -0.347
C6 -1.581 1.233 -1.198
C7 -2.913 1.394 -0.857
C8 -3.377 0.897 0.359
C9 -4.827 1.058 0.698
F10 -5.083 0.788 1.981
F11 -5.599 0.241 -0.035
F12 -5.258 2.303 0.459
C13 -2.507 0.251 1.227
C14 -1.171 0.087 0.878
C15 2.958 -0.604 -0.913
C16 3.984 -0.103 0.085
C17 3.710 0.664 -1.177
H18 1.254 -2.874 1.903
H19 2.453 -1.822 1.606
H20 1.506 -2.738 -0.476
H21 -0.011 -2.008 0.040
H22 1.114 1.262 -1.309
H23 -1.217 1.623 -2.139
H24 -3.589 1.908 -1.525
H25 -2.866 -0.112 2.179
H26 -0.485 -0.389 1.567
H27 3.277 -1.467 -1.487
H28 3.602 0.320 1.003
H29 4.917 -0.639 0.170
H30 4.458 0.643 -1.954
H31 3.185 1.601 -1.079

Bonds of each atom but hydrogen, with their lengths:
N1: C2 1.470, H18 1.012, H19 1.012
C2: N1 1.470, C3 1.505, H20 1.097, H21 1.089
C3: C2 1.505, C4 1.342, C15 1.487
C4: C3 1.342, C5 1.471, H22 1.084
C5: C4 1.471, C6 1.401, C14 1.397
C6: C5 1.401, C7 1.384, H23 1.082
C7: C6 1.384, C8 1.393, H24 1.080
C8: C7 1.393, C9 1.498, C13 1.388
C9: C8 1.498, F10 1.336, F11 1.342, F12 1.339
F10: C9 1.336
F11: C9 1.342
F12: C9 1.339
C13: C8 1.388, C14 1.391, H25 1.080
C14: C5 1.397, C13 1.391, H26 1.083
C15: C3 1.487, C16 1.516, C17 1.498, H27 1.084
C16: C15 1.516, C17 1.502, H28 1.081, H29 1.079
C17: C15 1.498, C16 1.502, H30 1.079, H31 1.079

Double bond: C3=C4
Aromatic bonds: C5:C6, C5:C14, C6:C7, C7:C8, C8:C13, C13:C14

C3=C4 Z: C2 and C5 on the same side

SMILES: NC/C(=C\c1ccc(C(F)(F)F)cc1)C1CC1

atom x y z
C1 -1.928 0.243 2.190
C2 -1.386 -0.265 1.074
C3 -0.182 0.286 0.503
C4 0.426 -0.170 -0.614
C5 -0.101 -1.277 -1.350
N6 -0.528 -2.176 -1.943
C7 1.672 0.503 -1.090
O8 2.157 1.443 -0.512
S9 2.363 -0.202 -2.566
H10 -1.473 1.083 2.697
H11 -2.830 -0.169 2.615
H12 -1.849 -1.106 0.572
H13 0.289 1.129 0.997
H14 3.372 0.678 -2.575

Bonds of each atom but hydrogen, with their lengths:
C1: C2 1.341, H10 1.082, H11 1.079
C2: C1 1.341, C3 1.442, H12 1.083
C3: C2 1.442, C4 1.351, H13 1.085
C4: C3 1.351, C5 1.430, C7 1.494
C5: C4 1.430, N6 1.159
N6: C5 1.159
C7: C4 1.494, O8 1.205, S9 1.776
O8: C7 1.205
S9: C7 1.776, H14 1.339

Double bonds: C1=C2, C3=C4, C7=O8
Triple bond: C5#N6

C3=C4 E: C2 and C7 on opposite sides

SMILES: C=C/C=C(\C#N)C(=O)S

atom x y z
C1 1.276 0.906 4.242
C2 0.381 1.329 3.170
C3 -0.365 1.681 2.285
C4 -1.221 2.125 1.235
C5 -1.791 1.307 0.337
C6 -1.609 -0.181 0.306
C7 -0.689 -0.597 -0.817
C8 -1.153 -1.348 -1.894
C9 -0.299 -1.713 -2.927
C10 1.038 -1.324 -2.887
C11 1.928 -1.703 -3.947
N12 2.647 -2.009 -4.801
C13 1.516 -0.570 -1.812
C14 0.653 -0.209 -0.790
H15 1.979 0.156 3.884
H16 0.711 0.474 5.067
H17 1.844 1.751 4.625
H18 -1.396 3.190 1.165
H19 -2.400 1.746 -0.445
H20 -1.191 -0.508 1.258
H21 -2.575 -0.668 0.178
H22 -2.190 -1.652 -1.926
H23 -0.663 -2.296 -3.761
H24 2.554 -0.273 -1.787
H25 1.017 0.383 0.040

Bonds of each atom but hydrogen, with their lengths:
C1: C2 1.459, H15 1.089, H16 1.089, H17 1.088
C2: C1 1.459, C3 1.210
C3: C2 1.210, C4 1.426
C4: C3 1.426, C5 1.342, H18 1.082
C5: C4 1.342, C6 1.499, H19 1.084
C6: C5 1.499, C7 1.510, H20 1.090, H21 1.089
C7: C6 1.510, C8 1.393, C14 1.397
C8: C7 1.393, C9 1.389, H22 1.081
C9: C8 1.389, C10 1.393, H23 1.081
C10: C9 1.393, C11 1.435, C13 1.397
C11: C10 1.435, N12 1.158
N12: C11 1.158
C13: C10 1.397, C14 1.385, H24 1.080
C14: C7 1.397, C13 1.385, H25 1.083

Double bond: C4=C5
Triple bonds: C2#C3, C11#N12
Aromatic bonds: C7:C8, C7:C14, C8:C9, C9:C10, C10:C13, C13:C14

C4=C5 Z: C3 and C6 on the same side

SMILES: CC#C/C=C\Cc1ccc(C#N)cc1

atom x y z
C1 -1.721 -1.896 -1.058
C2 -0.754 -0.722 -1.140
C3 0.548 -1.147 -1.809
C4 -0.518 -0.160 0.259
C5 0.415 1.056 0.322
C6 -0.076 2.130 -0.550
N7 -0.499 2.960 -1.236
C8 0.549 1.558 1.740
C9 1.595 1.023 2.605
O10 1.707 2.329 2.027
H11 -1.937 -2.293 -2.049
H12 -2.664 -1.601 -0.598
H13 -1.292 -2.704 -0.460
H14 -1.214 0.062 -1.748
H15 1.074 -1.881 -1.195
H16 1.217 -0.304 -1.983
H17 0.346 -1.605 -2.776
H18 -0.083 -0.938 0.893
H19 -1.478 0.114 0.705
H20 1.412 0.785 -0.024
H21 -0.364 1.933 2.192
H22 2.283 0.289 2.204
H23 1.450 1.009 3.676

Bonds of each atom but hydrogen, with their lengths:
C1: C2 1.523, H11 1.089, H12 1.090, H13 1.093
C2: C1 1.523, C3 1.524, C4 1.526, H14 1.094
C3: C2 1.524, H15 1.092, H16 1.090, H17 1.089
C4: C2 1.526, C5 1.534, H18 1.094, H19 1.093
C5: C4 1.534, C6 1.468, C8 1.510, H20 1.090
C6: C5 1.468, N7 1.157
N7: C6 1.157
C8: C5 1.510, C9 1.459, O10 1.420, H21 1.086
C9: C8 1.459, O10 1.433, H22 1.083, H23 1.081
O10: C8 1.420, C9 1.433

Triple bond: C6#N7

C5 [C@@H]: H20, C6, C8 clockwise seen from C4

SMILES: CC(C)C[C@@H](C#N)[C@H]1CO1

atom x y z
C1 4.788 2.847 1.241
O2 3.616 2.692 0.436
C3 2.843 1.649 0.784
O4 3.113 0.906 1.695
C5 1.638 1.523 -0.077
C6 1.366 2.419 -1.109
C7 0.217 2.246 -1.870
C8 -0.647 1.190 -1.608
C9 -0.386 0.284 -0.574
C10 -1.301 -0.841 -0.298
C11 -0.810 -2.089 0.093
C12 -1.664 -3.151 0.351
C13 -3.046 -2.997 0.229
N14 -3.904 -4.079 0.430
C15 -3.547 -1.754 -0.164
C16 -2.686 -0.698 -0.423
C17 0.767 0.469 0.189
H18 5.411 1.959 1.176
H19 4.512 3.010 2.280
H20 5.304 3.711 0.840
H21 2.046 3.233 -1.308
H22 -0.001 2.929 -2.679
H23 -1.524 1.050 -2.225
H24 0.257 -2.239 0.179
H25 -1.258 -4.112 0.637
H26 -4.843 -3.823 0.684
H27 -3.540 -4.787 1.044
H28 -4.615 -1.614 -0.261
H29 -3.100 0.262 -0.704
H30 0.997 -0.193 1.012

Bonds of each atom but hydrogen, with their lengths:
C1: O2 1.430, H18 1.087, H19 1.087, H20 1.083
O2: C1 1.430, C3 1.344
C3: O2 1.344, O4 1.206, C5 1.486
O4: C3 1.206
C5: C3 1.486, C6 1.393, C17 1.393
C6: C5 1.393, C7 1.389, H21 1.079
C7: C6 1.389, C8 1.389, H22 1.081
C8: C7 1.389, C9 1.399, H23 1.081
C9: C8 1.399, C10 1.476, C17 1.395
C10: C9 1.476, C11 1.397, C16 1.398
C11: C10 1.397, C12 1.387, H24 1.081
C12: C11 1.387, C13 1.396, H25 1.082
C13: C12 1.396, N14 1.395, C15 1.397
N14: C13 1.395, H26 1.006, H27 1.005
C15: C13 1.397, C16 1.387, H28 1.081
C16: C10 1.398, C15 1.387, H29 1.083
C17: C5 1.393, C9 1.395, H30 1.081

Double bond: C3=O4
Aromatic bonds: C5:C6, C5:C17, C6:C7, C7:C8, C8:C9, C9:C17, C10:C11, C10:C16, C11:C12, C12:C13, C13:C15, C15:C16

SMILES: COC(=O)c1cccc(-c2ccc(N)cc2)c1

atom x y z
C1 1.402 -2.065 -0.562
P2 0.678 -1.241 0.914
C3 -0.750 -2.372 1.160
C4 -0.195 0.184 0.091
C5 -1.014 0.929 1.146
O6 -2.033 1.742 0.584
C7 0.842 1.052 -0.626
C8 0.301 2.269 -1.328
F9 0.048 3.277 -0.430
F10 1.237 2.760 -2.180
H11 1.697 -3.074 -0.276
H12 0.689 -2.129 -1.385
H13 2.297 -1.546 -0.897
H14 -1.342 -2.485 0.251
H15 -0.367 -3.348 1.454
H16 -1.391 -2.017 1.963
H17 -0.898 -0.224 -0.644
H18 -0.349 1.517 1.786
H19 -1.528 0.211 1.782
H20 -1.660 2.607 0.412
H21 1.612 1.393 0.070
H22 1.337 0.465 -1.399
H23 -0.616 2.097 -1.888

Bonds of each atom but hydrogen, with their lengths:
C1: P2 1.839, H11 1.089, H12 1.091, H13 1.087
P2: C1 1.839, C3 1.838, C4 1.863
C3: P2 1.838, H14 1.091, H15 1.089, H16 1.087
C4: P2 1.863, C5 1.529, C7 1.531, H17 1.096
C5: C4 1.529, O6 1.420, H18 1.094, H19 1.088
O6: C5 1.420, H20 0.958
C7: C4 1.531, C8 1.506, H21 1.093, H22 1.090
C8: C7 1.506, F9 1.373, F10 1.358, H23 1.088
F9: C8 1.373
F10: C8 1.358

C4 [C@@H]: H17, C5, C7 clockwise seen from P2

SMILES: CP(C)[C@@H](CO)CC(F)F

atom x y z
C1 -3.062 -1.723 2.133
S2 -2.875 -0.974 0.553
O3 -4.125 -0.410 0.134
O4 -2.162 -1.864 -0.319
C5 -1.758 0.435 0.887
O6 -1.461 0.714 2.015
C7 -1.279 1.142 -0.362
C8 0.186 0.847 -0.577
C9 1.155 1.660 0.011
C10 2.504 1.382 -0.157
C11 2.860 0.280 -0.917
N12 4.286 -0.017 -1.104
O13 4.578 -0.978 -1.800
O14 5.094 0.715 -0.552
C15 1.921 -0.551 -1.507
C16 0.575 -0.262 -1.329
H17 -3.728 -2.567 1.969
H18 -3.504 -1.007 2.818
H19 -2.090 -2.059 2.482
H20 -1.871 0.823 -1.217
H21 -1.434 2.208 -0.200
H22 0.853 2.513 0.602
H23 3.271 1.999 0.285
H24 2.246 -1.400 -2.086
H25 -0.178 -0.906 -1.762

Bonds of each atom but hydrogen, with their lengths:
C1: S2 1.759, H17 1.088, H18 1.085, H19 1.086
S2: C1 1.759, O3 1.434, O4 1.436, C5 1.829
O3: S2 1.434
O4: S2 1.436
C5: S2 1.829, O6 1.199, C7 1.513
O6: C5 1.199
C7: C5 1.513, C8 1.510, H20 1.088, H21 1.089
C8: C7 1.510, C9 1.395, C16 1.395
C9: C8 1.395, C10 1.388, H22 1.081
C10: C9 1.388, C11 1.385, H23 1.079
C11: C10 1.385, N12 1.469, C15 1.386
N12: C11 1.469, O13 1.222, O14 1.222
O13: N12 1.222
O14: N12 1.222
C15: C11 1.386, C16 1.388, H24 1.078
C16: C8 1.395, C15 1.388, H25 1.081

Double bonds: S2=O3, S2=O4, C5=O6, N12=O13
Aromatic bonds: C8:C9, C8:C16, C9:C10, C10:C11, C11:C15, C15:C16

SMILES: CS(=O)(=O)C(=O)Cc1ccc([N+](=O)[O-])cc1